Conformers (calculated, gas phase, atoms numbered as in the SMILES, hydrogens last, ±0.004 eV)

**O=C(N[C@@H]1SCO[C@@]2(NO)CCN[C@H]12)C1CCCCC1**

conformer: shape, energy above the lowest (eV)
- 1: O1-C2-N3-C4 9°; C2-N3-C4-S5 -150°; O7-C8-N9-O10 75°; C8-N9-O10-H26 -110°; O1-C2-C15-C16 19°; N3 on C4 axial; N9 on C8 axial; C11 on C8 equatorial; N13 on C14 equatorial; C2 on C15 equatorial, 0.000
- 2: O1-C2-N3-C4 7°; C2-N3-C4-S5 -138°; O7-C8-N9-O10 74°; C8-N9-O10-H26 -110°; O1-C2-C15-C16 -149°; N3 on C4 axial; N9 on C8 axial; C11 on C8 equatorial; N13 on C14 equatorial; C2 on C15 equatorial, 0.026
- 3: O1-C2-N3-C4 -6°; C2-N3-C4-S5 -100°; O7-C8-N9-O10 -49°; C8-N9-O10-H26 38°; O1-C2-C15-C16 60°; hydrogen bond N3-H···O10 1.94 Å; hydrogen bond O10-H···O7 2.15 Å, 0.086
- 4: O1-C2-N3-C4 -3°; C2-N3-C4-S5 160°; O7-C8-N9-O10 81°; C8-N9-O10-H26 -112°; O1-C2-C15-C16 53°; N3 on C4 axial; N9 on C8 axial; C11 on C8 equatorial; N13 on C14 equatorial; C2 on C15 equatorial; hydrogen bond N9-H···O1 2.21 Å; hydrogen bond N13-H···O1 1.92 Å, 0.187
- 5: O1-C2-N3-C4 -16°; C2-N3-C4-S5 -96°; O7-C8-N9-O10 65°; C8-N9-O10-H26 -95°; O1-C2-C15-C16 90°, 0.281

**O=C(N[C@@H]1SCO[C@]2(NO)CCN[C@H]12)C1CCCCC1**

- 1: O1-C2-N3-C4 -4°; C2-N3-C4-S5 -94°; O7-C8-N9-O10 -171°; C8-N9-O10-H26 -127°; O1-C2-C15-C16 -49°; N3 on C4 equatorial; N9 on C8 axial; C11 on C8 equatorial; N13 on C14 axial; C2 on C15 equatorial, 0.000
- 2: O1-C2-N3-C4 0°; C2-N3-C4-S5 -100°; O7-C8-N9-O10 -53°; C8-N9-O10-H26 -126°; O1-C2-C15-C16 -75°; N3 on C4 equatorial; N9 on C8 axial; C11 on C8 equatorial; N13 on C14 axial; C2 on C15 equatorial, 0.064
- 3: O1-C2-N3-C4 173°; C2-N3-C4-S5 -80°; O7-C8-N9-O10 -54°; C8-N9-O10-H26 -124°; O1-C2-C15-C16 -29°; N3 on C4 equatorial; N9 on C8 axial; C11 on C8 equatorial; N13 on C14 axial; C2 on C15 equatorial, 0.192
- 4: O1-C2-N3-C4 0°; C2-N3-C4-S5 -102°; O7-C8-N9-O10 66°; C8-N9-O10-H26 128°; O1-C2-C15-C16 -24°, 0.315

**CC(=O)[C@@H]1CCc2cncc(S)c2C[C@@H]1[N+](=O)[O-]**

- 1: C1-C2-C4-C5 -12°; C10-C11-S12-H29 -127°; C14-C15-N16-O17 49°, 0.000
- 2: C1-C2-C4-C5 -8°; C10-C11-S12-H29 31°; C14-C15-N16-O17 43°, 0.039
- 3: C1-C2-C4-C5 -42°; C10-C11-S12-H29 1°; C14-C15-N16-O17 78°, 0.111
- 4: C1-C2-C4-C5 -173°; C10-C11-S12-H29 2°; C14-C15-N16-O17 -46°, 0.126

**CC(=O)[C@@H]1CCc2cncc(S)c2C[C@H]1[N+](=O)[O-]**

- 1: C1-C2-C4-C5 -93°; C10-C11-S12-H29 -133°; C14-C15-N16-O17 -70°, 0.000
- 2: C1-C2-C4-C5 -93°; C10-C11-S12-H29 4°; C14-C15-N16-O17 109°, 0.006
- 3: C1-C2-C4-C5 82°; C10-C11-S12-H29 -1°; C14-C15-N16-O17 -124°, 0.126

**CC[C@@H](N)C[S@@](C)=O**

- 1: C1-C2-C3-N4 174°; C2-C3-N4-H15 -175°; C2-C3-C5-S6 173°; C3-C5-S6-C7 -179°, 0.000
- 2: C1-C2-C3-N4 65°; C2-C3-N4-H15 66°; C2-C3-C5-S6 -50°; C3-C5-S6-C7 -167°; hydrogen bond N4-H···O8 2.18 Å, 0.009
- 3: C1-C2-C3-N4 -62°; C2-C3-N4-H15 -176°; C2-C3-C5-S6 162°; C3-C5-S6-C7 -75°; hydrogen bond N4-H···O8 2.16 Å, 0.011
- 4: C1-C2-C3-N4 64°; C2-C3-N4-H15 74°; C2-C3-C5-S6 180°; C3-C5-S6-C7 -168°, 0.014
- 5: C1-C2-C3-N4 177°; C2-C3-N4-H15 75°; C2-C3-C5-S6 -52°; C3-C5-S6-C7 -170°; hydrogen bond N4-H···O8 2.24 Å, 0.022

**CC[C@@H](N)C[S@](C)=O**

- 1: C1-C2-C3-N4 61°; C2-C3-N4-H15 -69°; C2-C3-C5-S6 162°; C3-C5-S6-C7 171°; hydrogen bond N4-H···O8 2.15 Å, 0.000
- 2: C1-C2-C3-N4 -63°; C2-C3-N4-H15 -66°; C2-C3-C5-S6 160°; C3-C5-S6-C7 171°; hydrogen bond N4-H···O8 2.16 Å, 0.024
- 3: C1-C2-C3-N4 60°; C2-C3-N4-H15 174°; C2-C3-C5-S6 165°; C3-C5-S6-C7 174°; hydrogen bond N4-H···O8 2.21 Å, 0.043
- 4: C1-C2-C3-N4 -58°; C2-C3-N4-H15 -44°; C2-C3-C5-S6 178°; C3-C5-S6-C7 96°; hydrogen bond N4-H···O8 2.26 Å, 0.071
- 5: C1-C2-C3-N4 -64°; C2-C3-N4-H15 178°; C2-C3-C5-S6 160°; C3-C5-S6-C7 172°; hydrogen bond N4-H···O8 2.22 Å, 0.072